Bond strengths, calculated (isolated molecules, 298.15 K, machine-learned potential, ±0.02 eV):

**O=S(=O)(c1cnn[nH]1)c1ccnn1COC1CCCS1**

bond,radicals formed,bond dissociation enthalpy (eV)
C-S,O=[S](=O)c1ccnn1COC1CCCS1 + [c]1cnn[nH]1,4.006
C-S,O=[S](=O)c1cnn[nH]1 + [c]1ccnn1COC1CCCS1,4.009
C-N,O=S(=O)(C1=CC=N[N]1)c1cnn[nH]1 + [CH2]OC1CCCS1,4.446
C-O,[CH2]n1nccc1S(=O)(=O)c1cnn[nH]1 + [O]C1CCCS1,3.636
C-O,[O]Cn1nccc1S(=O)(=O)c1cnn[nH]1 + [CH]1CCCS1,3.682
C-H,O=S(=O)(c1[c]nn[nH]1)c1ccnn1COC1CCCS1 + [H] (hydrogen atom),5.253
N-H,O=S(=O)(C1=CN=N[N]1)c1ccnn1COC1CCCS1 + [H] (hydrogen atom),4.808
C-H,O=S(=O)(c1cnn[nH]1)c1[c]cnn1COC1CCCS1 + [H] (hydrogen atom),5.287
C-H,O=S(=O)(c1cnn[nH]1)c1c[c]nn1COC1CCCS1 + [H] (hydrogen atom),5.133
C-H,O=S(=O)(c1cnn[nH]1)c1ccnn1[CH]OC1CCCS1 + [H] (hydrogen atom),4.212
C-H,O=S(=O)(c1cnn[nH]1)c1ccnn1CO[C]1CCCS1 + [H] (hydrogen atom),4.085
C-H,O=S(=O)(c1cnn[nH]1)c1ccnn1COC1[CH]CCS1 + [H] (hydrogen atom),4.262
C-H,O=S(=O)(c1cnn[nH]1)c1ccnn1COC1C[CH]CS1 + [H] (hydrogen atom),4.341
C-H,O=S(=O)(c1cnn[nH]1)c1ccnn1COC1CC[CH]S1 + [H] (hydrogen atom),4.110

**CCC=NCNC(C)=O**

bond,radicals formed,bond dissociation enthalpy (eV)
C-C,[CH3] (methyl radical) + [CH2]C=NCNC(C)=O,3.447
C-C,[CH2]C (ethyl radical) + [CH]=NCNC(C)=O,4.008
C-N,CCC=[N] + [CH2]NC(C)=O,3.056
C-N,[CH2]N=CCC + CC([NH])=O,3.739
C-N,CCC=NC[NH] + C[C]=O (acetyl radical),4.180
C-C,CCC=NCN[C]=O + [CH3] (methyl radical),3.841
C-H,[CH2]CC=NCNC(C)=O + [H] (hydrogen atom),4.424
C-H,C[CH]C=NCNC(C)=O + [H] (hydrogen atom),3.801
C-H,CC[C]=NCNC(C)=O + [H] (hydrogen atom),4.262
C-H,CCC=N[CH]NC(C)=O + [H] (hydrogen atom),3.494
N-H,CCC=NC[N]C(C)=O + [H] (hydrogen atom),4.709
C-H,[CH2]C(=O)NCN=CCC + [H] (hydrogen atom),4.266

**CC(C)CN(C)C(=O)CC(C)(C)C**

bond,radicals formed,bond dissociation enthalpy (eV)
C-C,[CH3] (methyl radical) + C[CH]CN(C)C(=O)CC(C)(C)C,3.843
C-C,C[CH]C (isopropyl radical) + [CH2]N(C)C(=O)CC(C)(C)C,3.475
C-N,[CH2]C(C)C + C[N]C(=O)CC(C)(C)C,3.896
C-N,CC(C)C[N]C(=O)CC(C)(C)C + [CH3] (methyl radical),3.805
C-N,C[N]CC(C)C + CC(C)(C)C[C]=O,3.860
C-C,CC(C)CN(C)[C]=O + [CH2]C(C)(C)C,3.671
C-C,[CH2]C(=O)N(C)CC(C)C + C[C](C)C (tert-butyl radical),3.590
C-C,C[C](C)CC(=O)N(C)CC(C)C + [CH3] (methyl radical),3.728
C-H,[CH2]C(C)CN(C)C(=O)CC(C)(C)C + [H] (hydrogen atom),4.407
C-H,C[C](C)CN(C)C(=O)CC(C)(C)C + [H] (hydrogen atom),4.207
C-H,CC(C)[CH]N(C)C(=O)CC(C)(C)C + [H] (hydrogen atom),4.057
C-H,[CH2]N(CC(C)C)C(=O)CC(C)(C)C + [H] (hydrogen atom),3.966
C-H,CC(C)CN(C)C(=O)[CH]C(C)(C)C + [H] (hydrogen atom),4.108
C-H,[CH2]C(C)(C)CC(=O)N(C)CC(C)C + [H] (hydrogen atom),4.433

**CC(=O)OCN=C=N**

bond,radicals formed,bond dissociation enthalpy (eV)
C-C,[CH3] (methyl radical) + N=C=NCO[C]=O,4.149
C-O,C[C]=O (acetyl radical) + N=C=NC[O],4.274
C-O,CC([O])=O + [CH2]N=C=N,3.630
C-N,[CH2]OC(C)=O + [N]=C=N,3.298
C-H,[CH2]C(=O)OCN=C=N + [H] (hydrogen atom),4.302
C-H,CC(=O)O[CH]N=C=N + [H] (hydrogen atom),4.025
N-H,CC(=O)OCN=C=[N] + [H] (hydrogen atom),3.894

**C1CSc2nsnc2C1**

bond,radicals formed,bond dissociation enthalpy (eV)
C-H,[CH]1CSc2nsnc2C1 + [H] (hydrogen atom),4.288
C-H,[CH]1CCc2nsnc2S1 + [H] (hydrogen atom),4.029
C-H,[CH]1CCSc2nsnc21 + [H] (hydrogen atom),3.791

**CN(C)C1CCCC(CO)C1**

bond,radicals formed,bond dissociation enthalpy (eV)
C-N,[CH3] (methyl radical) + C[N]C1CCCC(CO)C1,3.322
C-N,C[N]C + OCC1C[CH]CCC1,3.365
C-C,CN(C)C1C[CH]CCC1 + [CH2]O,3.729
C-O,[CH2]C1CCCC(N(C)C)C1 + [OH] (hydroxyl radical),4.101
C-H,[CH2]N(C)C1CCCC(CO)C1 + [H] (hydrogen atom),3.952
C-H,CN(C)[C]1CCCC(CO)C1 + [H] (hydrogen atom),3.992
C-H,CN(C)C1[CH]CCC(CO)C1 + [H] (hydrogen atom),4.288
C-H,CN(C)C1C[CH]CC(CO)C1 + [H] (hydrogen atom),4.296
C-H,CN(C)C1CC[CH]C(CO)C1 + [H] (hydrogen atom),4.305
C-H,CN(C)C1CCC[C](CO)C1 + [H] (hydrogen atom),4.234
C-H,CN(C)C1CCCC([CH]O)C1 + [H] (hydrogen atom),4.134
O-H,CN(C)C1CCCC(C[O])C1 + [H] (hydrogen atom),4.527
C-H,CN(C)C1[CH]C(CO)CCC1 + [H] (hydrogen atom),4.309